Effects of one substituent, computed (gas phase, 298.15 K, from a machine-learned potential, ±0.02 eV)

Bond dissociation enthalpy

substituent	molecule	product	bond dissociation enthalpy (eV)
amino	NCNC(=O)NC[N+](=O)[O-]	NCNC(=O)N[CH][N+](=O)[O-] + [H]	3.835
ethynyl	C#CCNC(=O)NC[N+](=O)[O-]	C#CCNC(=O)N[CH][N+](=O)[O-] + [H]	3.896
isopropyl	CC(C)CNC(=O)NC[N+](=O)[O-]	CC(C)CNC(=O)N[CH][N+](=O)[O-] + [H]	3.785
formyl	O=CCNC(=O)NC[N+](=O)[O-]	O=CCNC(=O)N[CH][N+](=O)[O-] + [H]	3.804
nitro	O=C(NC[N+](=O)[O-])NC[N+](=O)[O-]	O=C(N[CH][N+](=O)[O-])NC[N+](=O)[O-] + [H]	3.862
carboxy	O=C(O)CNC(=O)NC[N+](=O)[O-]	O=C(O)CNC(=O)N[CH][N+](=O)[O-] + [H]	3.912
methyl	CCNC(=O)NC[N+](=O)[O-]	CCNC(=O)N[CH][N+](=O)[O-] + [H]	3.780
dimethylamino	CN(C)CNC(=O)NC[N+](=O)[O-]	CN(C)CNC(=O)N[CH][N+](=O)[O-] + [H]	3.798
chloro	O=C(NCCl)NC[N+](=O)[O-]	O=C(N[CH][N+](=O)[O-])NCCl + [H]	3.812
phenyl	O=C(NCc1ccccc1)NC[N+](=O)[O-]	O=C(N[CH][N+](=O)[O-])NCc1ccccc1 + [H]	3.798
hydroxy	O=C(NCO)NC[N+](=O)[O-]	O=C(N[CH][N+](=O)[O-])NCO + [H]	3.826
methylthio	CSCNC(=O)NC[N+](=O)[O-]	CSCNC(=O)N[CH][N+](=O)[O-] + [H]	3.941
aminomethyl	NCCNC(=O)NC[N+](=O)[O-]	NCCNC(=O)N[CH][N+](=O)[O-] + [H]	3.823
ethyl	CCCNC(=O)NC[N+](=O)[O-]	CCCNC(=O)N[CH][N+](=O)[O-] + [H]	3.778
cyclopropyl	O=C(NCC1CC1)NC[N+](=O)[O-]	O=C(N[CH][N+](=O)[O-])NCC1CC1 + [H]	3.778
fluoro	O=C(NCF)NC[N+](=O)[O-]	O=C(N[CH][N+](=O)[O-])NCF + [H]	3.860
benzyl	O=C(NCCc1ccccc1)NC[N+](=O)[O-]	O=C(N[CH][N+](=O)[O-])NCCc1ccccc1 + [H]	3.849
bromo	O=C(NCBr)NC[N+](=O)[O-]	O=C(N[CH][N+](=O)[O-])NCBr + [H]	3.836
methoxy	COCNC(=O)NC[N+](=O)[O-]	COCNC(=O)N[CH][N+](=O)[O-] + [H]	3.865
tert-butyl	CC(C)(C)CNC(=O)NC[N+](=O)[O-]	CC(C)(C)CNC(=O)N[CH][N+](=O)[O-] + [H]	3.791
acetyl	CC(=O)CNC(=O)NC[N+](=O)[O-]	CC(=O)CNC(=O)N[CH][N+](=O)[O-] + [H]	3.795
mercapto	O=C(NCS)NC[N+](=O)[O-]	O=C(N[CH][N+](=O)[O-])NCS + [H]	3.818
vinyl	C=CCNC(=O)NC[N+](=O)[O-]	C=CCNC(=O)N[CH][N+](=O)[O-] + [H]	3.807
trifluoromethyl	O=C(NC[N+](=O)[O-])NCC(F)(F)F	O=C(N[CH][N+](=O)[O-])NCC(F)(F)F + [H]	3.831
acetoxy	CC(=O)OCNC(=O)NC[N+](=O)[O-]	CC(=O)OCNC(=O)N[CH][N+](=O)[O-] + [H]	3.871
methylsulfonyl	CS(=O)(=O)CNC(=O)NC[N+](=O)[O-]	CS(=O)(=O)CNC(=O)N[CH][N+](=O)[O-] + [H]	3.899
H	CNC(=O)NC[N+](=O)[O-]	CNC(=O)N[CH][N+](=O)[O-] + [H]	3.828
cyano	N#CCNC(=O)NC[N+](=O)[O-]	N#CCNC(=O)N[CH][N+](=O)[O-] + [H]	3.851
carbamoyl	NC(=O)CNC(=O)NC[N+](=O)[O-]	NC(=O)CNC(=O)N[CH][N+](=O)[O-] + [H]	3.791
acetamido	CC(=O)NCNC(=O)NC[N+](=O)[O-]	CC(=O)NCNC(=O)N[CH][N+](=O)[O-] + [H]	3.812
hydroxymethyl	O=C(NCCO)NC[N+](=O)[O-]	O=C(N[CH][N+](=O)[O-])NCCO + [H]	3.885
methoxycarbonyl	COC(=O)CNC(=O)NC[N+](=O)[O-]	COC(=O)CNC(=O)N[CH][N+](=O)[O-] + [H]	3.794

substituent	molecule	product	bond dissociation enthalpy (eV)
trifluoromethyl	FC(F)(F)C(Cl)Cl	FC(F)(F)[CH]Cl + [Cl]	3.317
2-thienyl	ClC(Cl)c1cccs1	[Cl] + Cl[CH]c1cccs1	2.781
methylsulfonyl	CS(=O)(=O)C(Cl)Cl	CS(=O)(=O)[CH]Cl + [Cl]	3.292
4-cyanophenyl	N#Cc1ccc(C(Cl)Cl)cc1	N#Cc1ccc([CH]Cl)cc1 + [Cl]	2.850
allyl	C=CCC(Cl)Cl	C=CC[CH]Cl + [Cl]	3.474
2-oxopropyl	CC(=O)CC(Cl)Cl	CC(=O)C[CH]Cl + [Cl]	3.447
tert-butyl	CC(C)(C)C(Cl)Cl	CC(C)(C)[CH]Cl + [Cl]	3.464
mercapto	SC(Cl)Cl	S[CH]Cl + [Cl]	3.124
dihydroxyboryl	OB(O)C(Cl)Cl	OB(O)[CH]Cl + [Cl]	3.102
dimethylphosphino	CP(C)C(Cl)Cl	CP(C)[CH]Cl + [Cl]	3.268
amino	NC(Cl)Cl	N[CH]Cl + [Cl]	3.341
aminomethyl	NCC(Cl)Cl	NC[CH]Cl + [Cl]	3.511
acetamido	CC(=O)NC(Cl)Cl	CC(=O)N[CH]Cl + [Cl]	3.276
fluoromethyl	FCC(Cl)Cl	FC[CH]Cl + [Cl]	3.414
4-nitrophenyl	O=[N+]([O-])c1ccc(C(Cl)Cl)cc1	O=[N+]([O-])c1ccc([CH]Cl)cc1 + [Cl]	2.848
2-hydroxyethyl	OCCC(Cl)Cl	OCC[CH]Cl + [Cl]	3.491
chloro	ClC(Cl)Cl	[Cl] + Cl[CH]Cl	3.214
oxiranyl	ClC(Cl)C1CO1	[Cl] + Cl[CH]C1CO1	3.355
bromo	ClC(Cl)Br	[Cl] + Cl[CH]Br	3.231
methyl	CC(Cl)Cl	C[CH]Cl + [Cl]	3.452
4-aminophenyl	Nc1ccc(C(Cl)Cl)cc1	Nc1ccc([CH]Cl)cc1 + [Cl]	2.913
cyano	N#CC(Cl)Cl	N#C[CH]Cl + [Cl]	2.870
4-methylphenyl	Cc1ccc(C(Cl)Cl)cc1	Cc1ccc([CH]Cl)cc1 + [Cl]	2.919
propargyl	C#CCC(Cl)Cl	C#CC[CH]Cl + [Cl]	3.444
phenoxy	ClC(Cl)Oc1ccccc1	[Cl] + Cl[CH]Oc1ccccc1	3.354
4-chlorophenyl	Clc1ccc(C(Cl)Cl)cc1	Cl[CH]c1ccc(Cl)cc1 + [Cl]	2.896
trimethylsilyl	C[Si](C)(C)C(Cl)Cl	C[Si](C)(C)[CH]Cl + [Cl]	3.311
difluoromethyl	FC(F)C(Cl)Cl	FC(F)[CH]Cl + [Cl]	3.383
4-methoxyphenyl	COc1ccc(C(Cl)Cl)cc1	COc1ccc([CH]Cl)cc1 + [Cl]	2.930
methylsulfinyl	CS(=O)C(Cl)Cl	CS(=O)[CH]Cl + [Cl]	3.342
chloromethyl	ClCC(Cl)Cl	Cl[CH]CCl + [Cl]	3.364
acetyl	CC(=O)C(Cl)Cl	CC(=O)[CH]Cl + [Cl]	3.021
cyclopropyl	ClC(Cl)C1CC1	[Cl] + Cl[CH]C1CC1	3.367
nitro	O=[N+]([O-])C(Cl)Cl	O=[N+]([O-])[CH]Cl + [Cl]	3.089
4-(trifluoromethyl)phenyl	FC(F)(F)c1ccc(C(Cl)Cl)cc1	FC(F)(F)c1ccc([CH]Cl)cc1 + [Cl]	2.887
carbamoyl	NC(=O)C(Cl)Cl	NC(=O)[CH]Cl + [Cl]	3.083
ethynyl	C#CC(Cl)Cl	C#C[CH]Cl + [Cl]	2.832
phenyl	ClC(Cl)c1ccccc1	[Cl] + Cl[CH]c1ccccc1	2.917
acetoxy	CC(=O)OC(Cl)Cl	CC(=O)O[CH]Cl + [Cl]	3.413
carboxy	O=C(O)C(Cl)Cl	O=C(O)[CH]Cl + [Cl]	3.004

Proton affinity

substituent	molecule	product	proton affinity (eV)
ethyl	CCC(=S)CCC(C)=O	CCC(=[SH+])CCC(C)=O	9.059
vinyl	C=CC(=S)CCC(C)=O	C=CC(=[SH+])CCC(C)=O	9.138
methyl	CC(=O)CCC(C)=S	CC(=O)CCC(C)=[SH+]	9.010
acetamido	CC(=O)CCC(=S)NC(C)=O	CC(=O)CCC(=[SH+])NC(C)=O	9.547
amino	CC(=O)CCC(N)=S	CC(=O)CCC(N)=[SH+]	9.454
hydroxy	CC(=O)CCC(O)=S	CC(=O)CCC(O)=[SH+]	9.292